Distorted molecules, calculated positions (Å) and forces (eV/Å, ±0.009). Atoms in the order of the SMILES, hydrogens last

[SiH3]c1ccon1:

Energy above the relaxed shape: 1.847 eV

Positions:
Si1 -1.418 1.202 -0.556
C2 0.095 0.220 -0.067
C3 0.206 -1.122 0.411
C4 1.415 -1.124 0.528
O5 2.202 -0.172 0.275
N6 1.279 0.785 -0.147
H7 -1.554 2.384 0.310
H8 -1.316 1.618 -1.964
H9 -2.584 0.318 -0.381
H10 -0.581 -1.833 0.580
H11 2.137 -2.110 0.942

Forces:
Si1 0.045 0.140 -0.043
C2 -0.545 1.441 -0.552
C3 -9.028 1.509 -1.408
C4 12.385 -10.539 4.875
O5 -0.079 2.657 -0.932
N6 -0.718 2.135 -0.812
H7 -0.014 -0.008 0.003
H8 -0.012 -0.007 -0.002
H9 0.000 -0.025 0.010
H10 0.279 -0.055 0.048
H11 -2.316 2.752 -1.187

C=C[C@@H](N/C=C/C(=O)OC)c1cccs1:

Energy above the relaxed shape: 0.377 eV

Positions:
C1 -3.437 -0.627 -2.185
C2 -2.309 0.076 -2.259
C3 -1.227 0.113 -1.210
N4 -1.413 -0.949 -0.244
C5 -0.764 -0.873 0.901
C6 -0.072 0.038 1.523
C7 0.476 -0.176 2.858
O8 0.367 -1.176 3.532
O9 1.158 0.913 3.278
C10 1.742 0.774 4.574
C11 0.143 0.108 -1.841
C12 1.115 1.062 -1.743
C13 2.296 0.727 -2.463
C14 2.194 -0.479 -3.091
S15 0.667 -1.208 -2.820
H16 -3.679 -1.235 -1.325
H17 -4.158 -0.591 -2.988
H18 -2.111 0.691 -3.128
H19 -1.313 1.061 -0.669
H20 -1.672 -1.842 -0.623
H21 -0.882 -1.885 1.519
H22 0.121 0.981 1.041
H23 0.975 0.575 5.319
H24 2.460 -0.041 4.581
H25 2.234 1.719 4.775
H26 0.991 1.969 -1.169
H27 3.179 1.347 -2.505
H28 2.930 -0.980 -3.695

Forces:
C1 0.015 0.002 0.001
C2 0.025 0.055 -0.030
C3 -0.222 0.011 -0.404
N4 -0.461 1.122 -1.820
C5 -0.996 -5.873 2.887
C6 1.190 2.566 0.237
C7 -0.044 -0.243 0.068
O8 -0.007 0.076 -0.072
O9 -0.046 -0.011 -0.081
C10 -0.030 -0.041 0.007
C11 0.000 0.019 0.015
C12 -0.028 -0.010 0.003
C13 0.036 0.031 0.000
C14 -0.025 -0.009 0.010
S15 0.016 0.001 -0.013
H16 -0.008 -0.004 0.004
H17 0.002 -0.005 0.004
H18 -0.016 0.003 -0.016
H19 -0.003 -0.004 0.010
H20 0.108 -0.054 0.223
H21 0.300 2.145 -1.211
H22 0.191 0.243 0.196
H23 0.010 0.004 -0.008
H24 0.002 -0.002 0.007
H25 0.009 0.019 -0.001
H26 0.003 -0.014 -0.005
H27 -0.028 -0.017 0.001
H28 0.010 -0.009 -0.008